Reaction energies, computed (gas phase, 298.15 K, from a machine-learned potential, ±3 kJ/mol):

{"reaction": "CS(=O)(=O)c1cccc(C2CC2)n1 + O[N+](=O)[O-] -> CS(=O)(=O)c1nc(C2CC2)ccc1[N+](=O)[O-] + O", "type": "nitration of the aromatic ring with nitric acid", "heat_of_reaction_kj_per_mol": -82, "delta_g_kj_per_mol": -75, "log10_k": 13.1}
{"reaction": "CS(=O)(=O)c1cccc(C2CC2)n1 + O[N+](=O)[O-] -> CS(=O)(=O)c1cc([N+](=O)[O-])cc(C2CC2)n1 + O", "type": "nitration of the aromatic ring with nitric acid", "heat_of_reaction_kj_per_mol": -110, "delta_g_kj_per_mol": -105, "log10_k": 18.3}
{"reaction": "CS(=O)(=O)c1cccc(C2CC2)n1 + [H][H] -> CCCc1cccc(S(C)(=O)=O)n1", "type": "opening of the three-membered ring with hydrogen", "heat_of_reaction_kj_per_mol": -142, "delta_g_kj_per_mol": -110, "log10_k": 19.3}
{"reaction": "CS(=O)(=O)c1cccc(C2CC2)n1 + ClCl -> CS(=O)(=O)c1ccc(Cl)c(C2CC2)n1 + Cl", "type": "chlorination of the aromatic ring", "heat_of_reaction_kj_per_mol": -116, "delta_g_kj_per_mol": -113, "log10_k": 19.9}
{"reaction": "CS(=O)(=O)c1cccc(C2CC2)n1 + [H][H] -> CC(C)c1cccc(S(C)(=O)=O)n1", "type": "opening of the three-membered ring with hydrogen", "heat_of_reaction_kj_per_mol": -148, "delta_g_kj_per_mol": -116, "log10_k": 20.3}
{"reaction": "CS(=O)(=O)c1cccc(C2CC2)n1 + ClCl -> CS(=O)(=O)c1cccc(C2(Cl)CC2)n1 + Cl", "type": "chlorination of a saturated carbon", "heat_of_reaction_kj_per_mol": -115, "delta_g_kj_per_mol": -111, "log10_k": 19.5}
{"reaction": "CS(=O)(=O)c1cccc(C2CC2)n1 + ClCl -> CS(=O)(=O)c1cccc(C2CC2Cl)n1 + Cl", "type": "chlorination of a saturated carbon", "heat_of_reaction_kj_per_mol": -116, "delta_g_kj_per_mol": -114, "log10_k": 19.9}
{"reaction": "CS(=O)(=O)c1cccc(C2CC2)n1 + ClCl -> CS(=O)(=O)c1nc(C2CC2)ccc1Cl + Cl", "type": "chlorination of the aromatic ring", "heat_of_reaction_kj_per_mol": -99, "delta_g_kj_per_mol": -96, "log10_k": 16.9}
{"reaction": "OB(O)C1CNCCC1F + ClCl -> OB(O)C1(Cl)CNCCC1F + Cl", "type": "chlorination of a saturated carbon", "heat_of_reaction_kj_per_mol": -131, "delta_g_kj_per_mol": -128, "log10_k": 22.4}
{"reaction": "OB(O)C1CNCCC1F + ClCl -> OB(O)C1CNCC(Cl)C1F + Cl", "type": "chlorination of a saturated carbon", "heat_of_reaction_kj_per_mol": -112, "delta_g_kj_per_mol": -113, "log10_k": 19.7}
{"reaction": "CC(C)CCC(CC1CC1)S(C)(=O)=O + C -> CCCC(C)C + CS(=O)(=O)CCC1CC1", "type": "exchange of groups with methane", "heat_of_reaction_kj_per_mol": 16, "delta_g_kj_per_mol": -1, "log10_k": 0.1}
{"reaction": "CC(C)CCC(CC1CC1)S(C)(=O)=O + [H][H] -> CCCCC(CCC(C)C)S(C)(=O)=O", "type": "opening of the three-membered ring with hydrogen", "heat_of_reaction_kj_per_mol": -146, "delta_g_kj_per_mol": -114, "log10_k": 20.0}
{"reaction": "CC(C)CCC(CC1CC1)S(C)(=O)=O + C -> CCC + CCCC(CC1CC1)S(C)(=O)=O", "type": "exchange of groups with methane", "heat_of_reaction_kj_per_mol": 18, "delta_g_kj_per_mol": 6, "log10_k": -1.1}
{"reaction": "CC(C)CCC(CC1CC1)S(C)(=O)=O + ClCl -> CC(C)C(Cl)CC(CC1CC1)S(C)(=O)=O + Cl", "type": "chlorination of a saturated carbon", "heat_of_reaction_kj_per_mol": -135, "delta_g_kj_per_mol": -134, "log10_k": 23.4}
{"reaction": "CC(C)CCC(CC1CC1)S(C)(=O)=O + ClCl -> CC(C)CCC(Cl)(CC1CC1)S(C)(=O)=O + Cl", "type": "chlorination of a saturated carbon", "heat_of_reaction_kj_per_mol": -119, "delta_g_kj_per_mol": -117, "log10_k": 20.4}
{"reaction": "CC(C)CCC(CC1CC1)S(C)(=O)=O + [H][H] -> CC(C)CCC(CC(C)C)S(C)(=O)=O", "type": "opening of the three-membered ring with hydrogen", "heat_of_reaction_kj_per_mol": -155, "delta_g_kj_per_mol": -123, "log10_k": 21.5}